# Computed isomers (gas phase, 298.15 K)

## C4H10F3OPSi (±1.9 kJ/mol)

| isomer | relative enthalpy (kJ/mol) |
| --- | --- |
| CP(C)[SiH2]OCC(F)(F)F | 0 |
| CP(C)[SiH2]COC(F)(F)F | 98 |

## C7H12N2 (±0.8 kJ/mol)

| isomer | relative enthalpy (kJ/mol) |
| --- | --- |
| C#CC/C=C/N(C)CN | 0 |
| C#CC/C=C\N(C)CN | 20 |